## Computed reaction enthalpies from bond strengths (gas phase, 298.15 K, bond dissociation enthalpies in kJ/mol, machine-learned potential, ±2 kJ/mol)

CC(C)N1CCN(C=O)CC1 + hydrogen fluoride (F) -> O=CF + CC(C)N1CCNCC1: ΔH 63.4 kJ/mol
  broken: C-N in CC(C)N1CCN(C=O)CC1 395.1, F-H in hydrogen fluoride (F) 570.3
  formed: C-F in O=CF 504.0, N-H in CC(C)N1CCNCC1 398.0